Tautomeric equilibria (computed, isolated molecules, 298.15 K, machine-learned potential, ±1.5 kJ/mol)

{"tautomer_a": "NC(CF)C[N+](=O)[O-]", "tautomer_b": "NC(C=[N+]([O-])O)CF", "delta_h_a_to_b_kj_per_mol": 50.6, "delta_g_a_to_b_kj_per_mol": 51.6}
{"tautomer_a": "CCOC(=O)C(N)Cl", "tautomer_b": "CCOC(O)=C(N)Cl", "delta_h_a_to_b_kj_per_mol": 120.0, "delta_g_a_to_b_kj_per_mol": 117.5}
{"tautomer_a": "CCOC(=O)C(N)Cl", "tautomer_b": "CCOC(O)C(=N)Cl", "delta_h_a_to_b_kj_per_mol": 82.2, "delta_g_a_to_b_kj_per_mol": 82.0}
{"tautomer_a": "NC(=O)C[SiH3]", "tautomer_b": "N=C(O)C[SiH3]", "delta_h_a_to_b_kj_per_mol": 47.3, "delta_g_a_to_b_kj_per_mol": 48.9}
{"tautomer_a": "NC(=O)C[SiH3]", "tautomer_b": "NC(O)=C[SiH3]", "delta_h_a_to_b_kj_per_mol": 77.5, "delta_g_a_to_b_kj_per_mol": 80.0}